Vibrations (computed, gas phase, harmonic):

CSC(=O)[C@]1(O)[C@@H](CCO)CS[C@@H]1S(C)(=O)=O, C9H16O5S3:

Vibrational wavenumbers, cm⁻¹: 45, 50, 65, 97, 108, 131, 152, 155, 164, 176, 178, 199, 213, 230, 237, 262, 273, 294, 310, 319, 366, 376, 394, 428, 439, 477, 511, 532, 562, 619, 639, 670, 721, 741, 751, 754, 789, 832, 861, 895, 926, 948, 979, 983, 984, 991, 1000, 1051, 1067, 1085, 1134, 1143, 1150, 1159, 1198, 1215, 1230, 1252, 1268, 1297, 1327, 1344, 1353, 1354, 1367, 1369, 1402, 1450, 1458, 1464, 1470, 1477, 1480, 1484, 1502, 1535, 1712, 3027, 3045, 3059, 3060, 3072, 3078, 3080, 3081, 3098, 3139, 3162, 3164, 3164, 3182, 3605, 3840
Zero-point energy: 162.2 kcal/mol
Entropy at 298.15 K (vibrations below 60 cm^-1 counted as 60): 580.8 J/(mol K)
Rotational constants (GHz): 0.450, 0.365, 0.246

CSC(=O)N1CCCC[C@H]2[C@H](OC(=O)[C@H]3CCN3)[C@H](Cl)N[C@@H]21, C14H22ClN3O3S:

Vibrational wavenumbers, cm⁻¹: 21, 23, 40, 42, 54, 70, 76, 92, 103, 125, 137, 140, 148, 179, 186, 233, 243, 263, 274, 296, 304, 337, 364, 384, 416, 425, 471, 494, 504, 521, 539, 580, 597, 630, 654, 682, 687, 722, 750, 789, 800, 806, 820, 844, 855, 874, 925, 955, 957, 964, 987, 987, 994, 1004, 1018, 1032, 1036, 1053, 1076, 1105, 1114, 1122, 1126, 1136, 1142, 1154, 1176, 1188, 1213, 1222, 1240, 1252, 1257, 1260, 1268, 1283, 1289, 1301, 1311, 1333, 1350, 1356, 1358, 1376, 1382, 1383, 1392, 1398, 1401, 1410, 1418, 1431, 1442, 1466, 1468, 1482, 1483, 1492, 1494, 1500, 1517, 1531, 1692, 1810, 2995, 2996, 3020, 3024, 3024, 3031, 3042, 3051, 3060, 3067, 3075, 3078, 3084, 3096, 3108, 3118, 3162, 3164, 3166, 3176, 3547, 3618
Zero-point energy: 229.9 kcal/mol
Entropy at 298.15 K (vibrations below 60 cm^-1 counted as 60): 655.8 J/(mol K)
Rotational constants (GHz): 0.564, 0.112, 0.102